## Calculated geometry (isolated molecules, Å, at the energy minimum)

21
C5H11N3O2
H 1.2868 -0.9768 1.8078
H 1.2877 1.2939 0.8832
C -0.6039 0.7749 -1.1110
H -1.4854 1.0945 -1.6533
N -1.0697 2.5844 0.3814
N 0.7021 -2.6672 -0.2276
H -0.3443 -1.0680 -2.1494
H 1.4712 -2.9978 0.3409
C 0.3411 0.8277 1.1827
O -0.8169 3.1401 1.4383
H 0.0916 1.1817 2.1755
N -0.7237 1.2429 0.2697
H -1.4042 -1.1884 -0.7459
H -0.4518 -1.1352 1.5645
C -0.4822 -0.7387 -1.1179
C 0.4571 -0.6861 1.1610
H 0.8478 -3.0334 -1.1596
O -1.6431 3.0941 -0.5676
H 0.2719 1.2363 -1.5833
C 0.6700 -1.2106 -0.2483
H 1.5980 -0.7681 -0.6412

Structure: NC1CCN([N+](=O)[O-])CC1

25
C7H14N2O2
H -1.5134 0.9740 0.5285
H 1.9631 3.4617 -2.2563
C -1.4135 0.0682 -0.0764
H -2.3997 -0.3970 -0.1365
H -0.2212 -2.3913 3.5596
N 0.0066 -2.2504 2.5852
H 0.9615 0.6424 1.2185
C 0.6294 2.2190 -1.9601
H -0.9508 -0.4284 -2.1190
H -1.9243 -1.5525 1.9569
H 1.5059 -0.7508 -1.4383
H -0.8260 -0.3488 2.6217
C -0.9541 0.4573 -1.4741
H -0.1317 -3.1416 2.1263
N 0.3901 1.0038 -1.4271
H 2.3467 0.6682 -0.8133
O 1.9325 2.5902 -1.8486
C -0.8727 -1.2426 1.9952
H 1.6958 -0.9450 1.0117
C 0.9725 -0.2507 0.5865
O -0.1952 2.9393 -2.4861
C 1.3969 0.1470 -0.8198
H -0.3784 -1.8003 -0.0040
C -0.4184 -0.8768 0.5905
H -1.6014 1.2050 -1.9209

Structure: NCC1CCN(C(=O)O)CC1

25
C7H13F3N2
H 0.4297 -1.0529 -1.8740
C 2.9603 -0.3474 -1.0743
F 3.8324 0.5240 -0.5660
H 0.8139 1.3406 -1.3752
C -2.2336 -0.0007 1.1844
H -1.4689 0.3018 -0.7825
C -1.0707 0.0330 0.2056
H 0.3406 0.8529 1.5989
H 1.9129 1.7576 -0.0529
H -0.0627 -1.6570 1.0739
N 1.7394 -0.2917 -0.3969
H 1.2712 -2.2616 -0.8931
C 0.7759 -1.2951 -0.8602
F 3.4998 -1.5651 -0.9934
H -1.8435 -0.1773 2.1894
H -0.4708 2.0637 0.6105
F 2.8768 -0.0637 -2.3991
H -3.4256 1.4110 0.3162
N -2.9402 1.2788 1.1943
C 1.1496 1.0525 -0.3699
H -2.8796 -0.8521 0.9361
C -0.0243 1.0710 0.5916
H -1.1263 -2.0762 -0.2689
H -3.6469 1.2885 1.9169
C -0.4092 -1.3348 0.0886

Structure: NCC1CCN(C(F)(F)F)CC1